## Tautomers (calculated, gas phase, 298.15 K, ±1.7 kJ/mol)

tautomer A: tautomer B | ΔH (A to B) (kJ/mol) | ΔG (A to B) (kJ/mol)
- C#Cc1cc(OC(=C)O)[nH]n1: C#Cc1cc(OC(C)=O)[nH]n1 | -116.2 | -116.1
- C#Cc1cc(OC(=C)O)n[nH]1: C#Cc1cc(OC(C)=O)[nH]n1 | -92.8 | -95.8
- C#Cc1cc(OC(C)=O)n[nH]1: C#Cc1cc(OC(C)=O)[nH]n1 | 5.5 | 6.4
- C#Cc1cc(OC)n[nH]1: C#Cc1cc(OC)[nH]n1 | 12.9 | 12.9
- C#Cc1cc(S(C)(=O)=O)[nH]n1: C#Cc1cc(S(C)(=O)=O)n[nH]1 | 0.7 | 0.4
- C#Cc1cc(=S)[nH][nH]1: C#Cc1cc(S)n[nH]1 | -54.0 | -56.8
- C#CC1=NN=C(S)C1: C#Cc1cc(S)n[nH]1 | -75.4 | -76.2
- C#CC1=NNC(=S)C1: C#Cc1cc(S)n[nH]1 | -36.0 | -37.8
- C#Cc1cc(S)[nH]n1: C#Cc1cc(S)n[nH]1 | -2.8 | -3.4